# Bonds broken and formed (calculated, isolated molecules, 298.15 K, bond dissociation enthalpies in kJ/mol, ±2 kJ/mol)

O=C(O)c1cnc([N+](=O)[O-])nc1 + [H][H] (hydrogen) → O=C(O)c1cncnc1 + O=[NH+][O-]: ΔH -55 kJ/mol
  broken: C-N in O=C(O)c1cnc([N+](=O)[O-])nc1 261, H-H in [H][H] (hydrogen) 435
  formed: C-H in O=C(O)c1cncnc1 457, N-H in O=[NH+][O-] 294

O=C(O)c1ncc(Br)cn1 + N (ammonia) → Nc1cnc(C(=O)O)nc1 + Br (hydrogen bromide): ΔH -21 kJ/mol
  broken: C-Br in O=C(O)c1ncc(Br)cn1 344, N-H in N (ammonia) 449
  formed: C-N in Nc1cnc(C(=O)O)nc1 449, Br-H in Br (hydrogen bromide) 365

O=C(O)c1ncc([N+](=O)[O-])cn1 + ClCl (chlorine) → O=C(O)Cl + O=[N+]([O-])c1cnc(Cl)nc1: ΔH -94 kJ/mol
  broken: C-C in O=C(O)c1ncc([N+](=O)[O-])cn1 408, Cl-Cl in ClCl (chlorine) 242
  formed: C-Cl in O=C(O)Cl 352, C-Cl in O=[N+]([O-])c1cnc(Cl)nc1 392